Electron affinities of radicals, calculated (isolated molecules, 298.15 K, ±1.8 kJ/mol)

| radical | anion | electron affinity (kJ/mol) |
| --- | --- | --- |
| CCC=N[NH] | CCC=N[NH-] | 121.6 |
| CC(C)(C)C=N[NH] | CC(C)(C)C=N[NH-] | 127.1 |
| CC(=O)CC=N[NH] | CC(=O)CC=N[NH-] | 178.9 |
| CC(=O)[CH]C=NN | CC(=O)[CH-]C=NN | 202.2 |
| COC(=O)C=N[NH] | COC(=O)C=N[NH-] | 224.7 |
| [CH2]C(=O)CC=NN | [CH2-]C(=O)CC=NN | 229.5 |